Enthalpies of isomers of C6H10ClNO2, calculated (isolated molecules, 298.15 K, from a machine-learned potential, ±0.2 kcal/mol)

isomer: enthalpy above the lowest of these (kcal/mol)
NC/C(O)=C/C(=O)CCCl: 0.0
NC/C(O)=C\C(=O)CCCl: 4.2